Conformers (calculated, gas phase, atoms numbered as in the SMILES, hydrogens last, ±0.4 kJ/mol)

**C#CCC(=C)CO/C=C\CF**

conformer	shape	ΔE (kJ/mol)
1	C2-C3-C4-C5 3°; C3-C4-C6-O7 -52°; C4-C6-O7-C8 -66°; C6-O7-C8-C9 161°; C8-C9-C10-F11 -116°	0.0
2	C2-C3-C4-C5 122°; C3-C4-C6-O7 -52°; C4-C6-O7-C8 -65°; C6-O7-C8-C9 155°; C8-C9-C10-F11 -119°	0.3
3	C2-C3-C4-C5 120°; C3-C4-C6-O7 -53°; C4-C6-O7-C8 -68°; C6-O7-C8-C9 -178°; C8-C9-C10-F11 119°	2.6
4	C2-C3-C4-C5 123°; C3-C4-C6-O7 -55°; C4-C6-O7-C8 167°; C6-O7-C8-C9 159°; C8-C9-C10-F11 -124°	3.8
5	C2-C3-C4-C5 3°; C3-C4-C6-O7 -54°; C4-C6-O7-C8 171°; C6-O7-C8-C9 162°; C8-C9-C10-F11 -124°	4.3

**C#C[C@H]1CCSC[C@H]1NC(=O)c1cnnnc1OC(F)(F)F**

conformer	shape	ΔE (kJ/mol)
1	C7-C8-N9-C10 -82°; C8-N9-C10-O11 -4°; N9-C10-C12-C13 175°; N16-C17-O18-C19 2°; C17-O18-C19-F20 61°; C2 on C3 axial; N9 on C8 equatorial	0.0
2	C7-C8-N9-C10 -156°; C8-N9-C10-O11 7°; N9-C10-C12-C13 -173°; N16-C17-O18-C19 -5°; C17-O18-C19-F20 64°; C2 on C3 axial; N9 on C8 equatorial	1.9
3	C7-C8-N9-C10 -156°; C8-N9-C10-O11 6°; N9-C10-C12-C13 -176°; N16-C17-O18-C19 0°; C17-O18-C19-F20 -62°; C2 on C3 axial; N9 on C8 equatorial	2.0
4	C7-C8-N9-C10 -126°; C8-N9-C10-O11 2°; N9-C10-C12-C13 -172°; N16-C17-O18-C19 -1°; C17-O18-C19-F20 63°; C2 on C3 equatorial; N9 on C8 axial	3.6
5	C7-C8-N9-C10 -76°; C8-N9-C10-O11 -2°; N9-C10-C12-C13 176°; N16-C17-O18-C19 -1°; C17-O18-C19-F20 -179°; C2 on C3 equatorial; N9 on C8 axial	5.8

**C#C[C@H]1CCSC[C@@H]1NC(=O)c1cnnnc1OC(F)(F)F**

conformer	shape	ΔE (kJ/mol)
1	C7-C8-N9-C10 156°; C8-N9-C10-O11 -3°; N9-C10-C12-C13 165°; N16-C17-O18-C19 5°; C17-O18-C19-F20 59°; C2 on C3 axial; N9 on C8 axial	0.0
2	C7-C8-N9-C10 161°; C8-N9-C10-O11 -1°; N9-C10-C12-C13 163°; N16-C17-O18-C19 4°; C17-O18-C19-F20 177°	23.0
3	C7-C8-N9-C10 78°; C8-N9-C10-O11 1°; N9-C10-C12-C13 -178°; N16-C17-O18-C19 -3°; C17-O18-C19-F20 -179°	27.5
4	C7-C8-N9-C10 78°; C8-N9-C10-O11 -3°; N9-C10-C12-C13 -178°; N16-C17-O18-C19 -2°; C17-O18-C19-F20 -179°	30.9

**ONc1cc(C[C@H]2CN[C@@H]3CCCO[C@@H]23)ccn1**

conformer	shape	ΔE (kJ/mol)
1	H19-O1-N2-C3 125°; O1-N2-C3-C4 -32°; C4-C5-C6-C7 -106°; C5-C6-C7-C8 67°; N9 on C10 equatorial; C7 on C15 equatorial	0.0
2	H19-O1-N2-C3 -7°; O1-N2-C3-C4 -170°; C4-C5-C6-C7 -109°; C5-C6-C7-C8 67°; N9 on C10 equatorial; C7 on C15 equatorial; hydrogen bond O1-H···N18 1.89 Å	3.5
3	H19-O1-N2-C3 124°; O1-N2-C3-C4 -34°; C4-C5-C6-C7 -91°; C5-C6-C7-C8 -54°; N9 on C10 equatorial; C7 on C15 equatorial	4.7
4	H19-O1-N2-C3 -125°; O1-N2-C3-C4 31°; C4-C5-C6-C7 -166°; C5-C6-C7-C8 160°; N9 on C10 equatorial; C7 on C15 equatorial	9.6
5	H19-O1-N2-C3 -125°; O1-N2-C3-C4 33°; C4-C5-C6-C7 163°; C5-C6-C7-C8 172°; N9 on C10 equatorial; C7 on C15 equatorial	9.7